# Effects of one substituent, calculated (isolated molecules, 298.15 K, ±0.5 kcal/mol)

## Bond dissociation enthalpy

substituent	molecule	product	bond dissociation enthalpy (kcal/mol)
chloromethyl	CC(=O)NCC(=O)CCl	CC(=O)N[CH]C(=O)CCl + [H]	79.7
cyanomethyl	CC(=O)NCC(=O)CC#N	CC(=O)N[CH]C(=O)CC#N + [H]	79.9
hydroxymethyl	CC(=O)NCC(=O)CO	CC(=O)N[CH]C(=O)CO + [H]	80.7
bromo	CC(=O)NCC(=O)Br	CC(=O)N[CH]C(=O)Br + [H]	81.8
ethyl	CCC(=O)CNC(C)=O	CCC(=O)[CH]NC(C)=O + [H]	81.8

substituent	molecule	product	bond dissociation enthalpy (kcal/mol)
difluoromethyl	O=CCC(CF)CC(F)F	[CH]=O + [CH2]C(CF)CC(F)F	83.7
trifluoromethyl	O=CCC(CF)CC(F)(F)F	[CH]=O + [CH2]C(CF)CC(F)(F)F	83.9
H	CC(CF)CC=O	[CH2]C(C)CF + [CH]=O	84.2
phenoxy	O=CCC(CF)COc1ccccc1	[CH]=O + [CH2]C(CF)COc1ccccc1	84.4
2-hydroxyethyl	O=CCC(CF)CCCO	[CH]=O + [CH2]C(CF)CCCO	86.2

## Oxime formation with NO

substituent	molecule	product	reaction enthalpy (kcal/mol)
H	O=CCC1CC1	ON=CCC1CC1 + O	-13.2
dimethylphosphino	CP(C)C(=O)CC1CC1	CP(C)C(CC1CC1)=NO + O	-12.4
carboxymethyl	O=C(O)CC(=O)CC1CC1	O=C(O)CC(CC1CC1)=NO + O	-11.7
isopropyl	CC(C)C(=O)CC1CC1	CC(C)C(CC1CC1)=NO + O	-10.8
aminomethyl	NCC(=O)CC1CC1	NCC(CC1CC1)=NO + O	-9.9